Calculated forces (±0.009 eV/Å), one bond to hydrogen stretched or pressed. Atoms in the order of the SMILES, hydrogens last

molecule           bond    relaxed length (Å)  length (Å)  force on H, away from its neighbour (eV/Å)  energy above the relaxed shape (eV)
CS/C=C/N(C)CB(O)O  C6–H18  1.088               1.415       -4.479                                      0.994